## Computed conformers of O=C(Oc1cnsn1)[C@@]12CCN[C@@H]1C[C@@H]1OCCC[C@@H]12 (gas phase, atoms numbered as in the SMILES, hydrogens last, machine-learned potential, ±0.1 kcal/mol)

| conformer | shape | ΔE (kcal/mol) |
| --- | --- | --- |
| 1 | O1-C2-O3-C4 -1°; C2-O3-C4-C5 44°; O1-C2-C9-C10 -130°; C14 on C15 equatorial; C9 on C20 axial | 0.00 |
| 2 | O1-C2-O3-C4 0°; C2-O3-C4-C5 -24°; O1-C2-C9-C10 11° | 0.66 |
| 3 | O1-C2-O3-C4 0°; C2-O3-C4-C5 29°; O1-C2-C9-C10 3° | 0.70 |
| 4 | O1-C2-O3-C4 0°; C2-O3-C4-C5 2°; O1-C2-C9-C10 -122°; C14 on C15 axial; C9 on C20 equatorial | 0.74 |
| 5 | O1-C2-O3-C4 0°; C2-O3-C4-C5 -40°; O1-C2-C9-C10 145° | 0.90 |